Calculated positions (Å) and forces (eV/Å, ±0.009), distorted molecules. Atoms in the order of the SMILES, hydrogens last

O=CCCCOC(F)(F)F

Energy above the relaxed shape: 0.146 eV

O1: at (1.965, -0.391, -1.828); force (0.022, 0.000, -0.018)
C2: at (1.380, -1.367, -1.423); force (0.017, 0.082, 0.079)
C3: at (-0.069, -1.381, -1.024); force (1.576, 2.197, 2.049)
C4: at (-0.744, -0.022, -1.099); force (0.049, 0.046, 0.067)
C5: at (-0.270, 0.933, -0.028); force (-0.028, 0.008, -0.033)
O6: at (-0.618, 0.341, 1.243); force (-0.008, -0.009, -0.010)
C7: at (-0.233, 1.033, 2.316); force (0.010, 0.023, 0.043)
F8: at (-0.768, 2.260, 2.359); force (-0.001, -0.008, -0.005)
F9: at (1.095, 1.197, 2.378); force (-0.008, -0.012, -0.002)
F10: at (-0.617, 0.377, 3.399); force (0.005, 0.008, -0.024)
H11: at (1.905, -2.333, -1.330); force (0.015, -0.017, -0.016)
H12: at (-0.526, -2.044, -1.629); force (-1.682, -2.375, -2.181)
H13: at (-0.137, -1.806, -0.020); force (0.036, 0.057, 0.042)
H14: at (-0.540, 0.439, -2.065); force (-0.004, -0.004, 0.006)
H15: at (-1.822, -0.145, -1.006); force (-0.012, 0.001, -0.009)
H16: at (0.807, 1.076, -0.074); force (0.014, 0.000, 0.002)
H17: at (-0.771, 1.895, -0.116); force (0.001, 0.005, 0.010)

C=C[C@H](O)[C@H](O)CCF

Energy above the relaxed shape: 0.803 eV

C1: at (-0.407, -1.651, -2.351); force (0.005, 0.008, -0.070)
C2: at (0.553, -1.131, -1.591); force (0.805, 0.588, -0.480)
C3: at (0.614, -1.248, -0.104); force (0.655, 0.449, -1.822)
O4: at (-0.485, -2.021, 0.175); force (-0.448, -0.260, 7.122)
C5: at (0.638, 0.116, 0.582); force (-0.192, -0.082, 0.056)
O6: at (0.811, -0.182, 1.963); force (-0.038, -0.065, 0.026)
C7: at (-0.622, 0.930, 0.334); force (0.024, 0.016, -0.024)
C8: at (-0.501, 2.358, 0.800); force (0.033, 0.008, 0.010)
F9: at (-0.256, 2.398, 2.182); force (0.002, -0.009, 0.007)
H10: at (-1.220, -2.207, -1.910); force (0.005, 0.006, -0.066)
H11: at (-0.385, -1.536, -3.425); force (0.023, 0.015, 0.022)
H12: at (1.372, -0.583, -2.044); force (-0.019, 0.008, -0.149)
H13: at (1.558, -1.738, 0.167); force (-0.036, -0.082, 0.105)
H14: at (-0.423, -1.974, 1.328); force (-0.741, -0.514, -4.755)
H15: at (1.509, 0.670, 0.207); force (0.001, -0.056, -0.011)
H16: at (0.607, 0.611, 2.467); force (-0.022, -0.008, 0.015)
H17: at (-0.828, 0.951, -0.739); force (0.002, -0.012, 0.010)
H18: at (-1.468, 0.444, 0.818); force (-0.021, -0.011, 0.005)
H19: at (-1.415, 2.922, 0.627); force (-0.017, 0.005, -0.007)
H20: at (0.337, 2.866, 0.323); force (-0.021, -0.004, 0.005)